# Electron affinities of radicals, computed (gas phase, 298.15 K, machine-learned potential, ±0.02 eV)

| radical | anion | electron affinity (eV) |
| --- | --- | --- |
| [CH2]C(=O)c1nc([N+](=O)[O-])c[nH]1 | [CH2-]C(=O)c1nc([N+](=O)[O-])c[nH]1 | 2.781 |
| CC(=O)C1=NC([N+](=O)[O-])=C[N]1 | CC(=O)c1nc([N+](=O)[O-])c[n-]1 | 4.247 |
| [CH2]C(=O)c1ncc[nH]1 | [CH2-]C(=O)c1ncc[nH]1 | 2.194 |
| CC(=O)C1=NC=C[N]1 | CC(=O)c1ncc[n-]1 | 3.215 |